**Computed electron affinities of radicals (isolated molecules, 298.15 K, machine-learned potential, ±2 kJ/mol)**

radical            anion               electron affinity (kJ/mol)
FC(F)C1CC([S])CN1  FC(F)C1CC([S-])CN1  240